Bond dissociation enthalpy by substituent, calculated (gas phase, 298.15 K, machine-learned potential, ±0.6 kcal/mol)

substituent,molecule,product,bond dissociation enthalpy (kcal/mol)
methoxymethyl,COCNC(=O)Nc1ccc(Cl)cc1,COC[N]C(=O)Nc1ccc(Cl)cc1 + [H],103.8
fluoromethyl,O=C(NCF)Nc1ccc(Cl)cc1,O=C([N]CF)Nc1ccc(Cl)cc1 + [H],103.0
H,NC(=O)Nc1ccc(Cl)cc1,[NH]C(=O)Nc1ccc(Cl)cc1 + [H],106.4
bromo,O=C(NBr)Nc1ccc(Cl)cc1,O=C([N]Br)Nc1ccc(Cl)cc1 + [H],93.5
dimethylamino,CN(C)NC(=O)Nc1ccc(Cl)cc1,CN(C)[N]C(=O)Nc1ccc(Cl)cc1 + [H],83.3
cyclobutyl,O=C(Nc1ccc(Cl)cc1)NC1CCC1,O=C([N]C1CCC1)Nc1ccc(Cl)cc1 + [H],99.3